Computed reaction enthalpies from bond strengths (gas phase, 298.15 K, bond dissociation enthalpies in kcal/mol, machine-learned potential, ±0.5 kcal/mol)

O=C(O)NCc1ccccc1 + ClCl (chlorine) -> ClNCc1ccccc1 + O=C(O)Cl: ΔH 15.4 kcal/mol
  broken: N-C in O=C(O)NCc1ccccc1 101.9, Cl-Cl in ClCl (chlorine) 57.8
  formed: N-Cl in ClNCc1ccccc1 60.2, C-Cl in O=C(O)Cl 84.1

O=C(O)Nc1ccc(C(F)(F)F)cc1 + N (ammonia) -> NC(=O)O + Nc1ccc(C(F)(F)F)cc1: ΔH -0.1 kcal/mol
  broken: C-N in O=C(O)Nc1ccc(C(F)(F)F)cc1 89.7, N-H in N (ammonia) 107.2
  formed: C-N in NC(=O)O 104.0, N-H in Nc1ccc(C(F)(F)F)cc1 93.0

O=C(O)Nc1ccccc1 + ClCl (chlorine) -> O=C(O)Nc1ccc(Cl)cc1 + Cl (hydrogen chloride): ΔH -29.0 kcal/mol
  broken: C-H in O=C(O)Nc1ccccc1 113.6, Cl-Cl in ClCl (chlorine) 57.8
  formed: C-Cl in O=C(O)Nc1ccc(Cl)cc1 97.4, H-Cl in Cl (hydrogen chloride) 103.0

O=C(O)Nc1cccs1 + [H][H] (hydrogen) -> NC(=O)O + c1ccsc1 (thiophene): ΔH -14.5 kcal/mol
  broken: N-C in O=C(O)Nc1cccs1 113.0, H-H in [H][H] (hydrogen) 104.1
  formed: N-H in NC(=O)O 113.7, C-H in c1ccsc1 (thiophene) 117.9

O=CN(C(=O)O)C1CC1 + C (methane) -> COC(=O)N(C=O)C1CC1 + [H][H] (hydrogen): ΔH 24.7 kcal/mol
  broken: O-H in O=CN(C(=O)O)C1CC1 111.1, C-H in C (methane) 104.7
  formed: O-C in COC(=O)N(C=O)C1CC1 87.0, H-H in [H][H] (hydrogen) 104.1